Computed bond dissociation enthalpies (isolated molecules, 298.15 K, ±0.5 kcal/mol)

**N#CCCCF**

| bond | radicals formed | bond dissociation enthalpy (kcal/mol) |
| --- | --- | --- |
| C-C | [C]#N + [CH2]CCF | 121.2 |
| C-C | [CH2]C#N + [CH2]CF | 84.2 |
| C-C | [CH2]CC#N + [CH2]F | 93.3 |
| C-F | [CH2]CCC#N + fluorine atom, [F] | 113.2 |
| C-H | N#C[CH]CCF + hydrogen atom, [H] | 93.8 |
| C-H | N#CC[CH]CF + hydrogen atom, [H] | 102.1 |
| C-H | N#CCC[CH]F + hydrogen atom, [H] | 100.3 |

**N#CCCCP(=O)(O)O**

| bond | radicals formed | bond dissociation enthalpy (kcal/mol) |
| --- | --- | --- |
| C-C | [C]#N + [CH2]CCP(=O)(O)O | 121.5 |
| C-C | [CH2]C#N + [CH2]CP(=O)(O)O | 82.9 |
| C-C | [CH2]CC#N + [CH2]P(=O)(O)O | 91.2 |
| C-P | [CH2]CCC#N + O=[P](O)O | 92.4 |
| O-P | N#CCCC[P](=O)O + hydroxyl radical, [OH] | 121.0 |
| C-H | N#C[CH]CCP(=O)(O)O + hydrogen atom, [H] | 93.2 |
| C-H | N#CC[CH]CP(=O)(O)O + hydrogen atom, [H] | 99.1 |
| C-H | N#CCC[CH]P(=O)(O)O + hydrogen atom, [H] | 99.7 |
| O-H | N#CCCCP([O])(=O)O + hydrogen atom, [H] | 114.6 |

**NC(=O)CCCB(O)O**

| bond | radicals formed | bond dissociation enthalpy (kcal/mol) |
| --- | --- | --- |
| C-N | amino radical, [NH2] + O=[C]CCCB(O)O | 102.2 |
| C-C | N[C]=O + [CH2]CCB(O)O | 90.9 |
| C-C | [CH2]C(N)=O + [CH2]CB(O)O | 88.8 |
| C-C | [CH2]CC(N)=O + [CH2]B(O)O | 88.8 |
| C-B | [CH2]CCC(N)=O + O[B]O | 107.3 |
| B-O | NC(=O)CCC[B]O + hydroxyl radical, [OH] | 150.1 |
| N-H | [NH]C(=O)CCCB(O)O + hydrogen atom, [H] | 114.6 |
| C-H | NC(=O)[CH]CCB(O)O + hydrogen atom, [H] | 93.5 |
| C-H | NC(=O)C[CH]CB(O)O + hydrogen atom, [H] | 97.0 |
| C-H | NC(=O)CC[CH]B(O)O + hydrogen atom, [H] | 96.7 |
| O-H | NC(=O)CCCB([O])O + hydrogen atom, [H] | 114.0 |

**NC(=O)CCCC(N)=O**

| bond | radicals formed | bond dissociation enthalpy (kcal/mol) |
| --- | --- | --- |
| C-N | amino radical, [NH2] + NC(=O)CCC[C]=O | 100.4 |
| C-C | N[C]=O + [CH2]CCC(N)=O | 90.6 |
| C-C | [CH2]C(N)=O + [CH2]CC(N)=O | 89.5 |
| N-H | [NH]C(=O)CCCC(N)=O + hydrogen atom, [H] | 113.8 |
| C-H | NC(=O)[CH]CCC(N)=O + hydrogen atom, [H] | 96.0 |
| C-H | NC(=O)C[CH]CC(N)=O + hydrogen atom, [H] | 98.8 |